Calculated positions (Å) and forces (eV/Å, ±0.009), one bond to hydrogen stretched or pressed. Atoms in the order of the SMILES, hydrogens last

molecule,bond,relaxed length (Å),length (Å),"force on H, away from its neighbour (eV/Å)",energy above the relaxed shape (eV)
N#CCc1nccc(Cc2ccccc2)n1,C11–H23,1.08,0.95,6.65,0.38
COc1ccc(C(=O)[C@@H]2CO2)cc1,C10–H20,1.08,0.95,6.70,0.38
CC(=O)CC(=O)/C=C\[C@@H](O)c1ccc(Cl)cc1,C12–H27,1.08,1.40,-4.91,1.06

# N#CCc1nccc(Cc2ccccc2)n1

atom,x (Å),y (Å),z (Å),Fx (eV/Å),Fy (eV/Å),Fz (eV/Å)
N1,-4.13,-3.71,-0.47,0.00,-0.01,0.00
C2,-3.50,-3.45,0.47,0.01,0.01,0.01
C3,-2.72,-3.10,1.65,-0.01,0.01,-0.01
C4,-1.95,-1.81,1.46,-0.02,-0.02,0.01
N5,-2.27,-0.80,2.27,0.00,0.01,0.00
C6,-1.58,0.33,2.07,0.01,0.00,-0.01
C7,-0.61,0.45,1.08,-0.01,-0.01,0.01
C8,-0.36,-0.67,0.30,-0.01,0.00,0.01
C9,0.66,-0.71,-0.81,0.02,-0.03,-0.01
C10,1.37,0.59,-1.05,0.00,0.14,-0.06
C11,2.58,0.88,-0.42,-2.63,4.39,-3.89
C12,3.22,2.09,-0.62,-0.09,0.05,-0.09
C13,2.65,3.05,-1.46,0.01,0.00,0.01
C14,1.45,2.77,-2.10,0.03,0.03,0.01
C15,0.81,1.55,-1.90,-0.03,-0.05,-0.01
N16,-1.04,-1.81,0.49,0.01,0.01,0.00
H17,-3.39,-2.99,2.51,0.01,0.00,-0.01
H18,-2.02,-3.91,1.85,0.00,0.00,0.00
H19,-1.82,1.16,2.72,0.00,0.00,0.00
H20,-0.08,1.37,0.93,0.00,0.00,0.00
H21,1.37,-1.50,-0.57,0.00,0.00,0.00
H22,0.14,-1.04,-1.71,0.01,0.00,0.01
H23,2.96,0.23,0.16,2.72,-4.55,4.02
H24,4.16,2.30,-0.12,0.00,-0.01,0.01
H25,3.15,3.99,-1.62,0.00,0.01,0.00
H26,1.01,3.51,-2.76,0.00,0.00,0.00
H27,-0.12,1.34,-2.40,-0.01,0.01,-0.01

# COc1ccc(C(=O)[C@@H]2CO2)cc1

atom,x (Å),y (Å),z (Å),Fx (eV/Å),Fy (eV/Å),Fz (eV/Å)
C1,3.25,0.48,-2.57,-0.02,-0.01,0.00
O2,3.21,0.63,-1.17,-0.01,-0.01,0.01
C3,2.02,0.45,-0.56,0.01,0.01,0.02
C4,2.02,0.59,0.84,0.02,0.00,-0.02
C5,0.85,0.41,1.55,-0.01,0.00,0.03
C6,-0.34,0.11,0.89,0.00,0.00,0.03
C7,-1.58,-0.07,1.68,-0.02,-0.01,0.00
O8,-1.58,-0.08,2.90,0.00,-0.01,-0.01
C9,-2.87,-0.23,0.92,0.00,0.04,-0.08
C10,-3.87,-1.17,1.39,-1.42,3.48,-5.31
O11,-3.04,-1.49,0.26,0.08,0.01,-0.06
C12,-0.34,-0.03,-0.50,0.00,0.00,-0.02
C13,0.84,0.13,-1.23,-0.01,-0.01,-0.04
H14,4.28,0.66,-2.86,0.02,0.00,0.00
H15,2.60,1.21,-3.06,0.00,0.01,-0.01
H16,2.96,-0.53,-2.87,0.01,0.01,0.00
H17,2.95,0.83,1.33,-0.01,0.00,0.00
H18,0.84,0.51,2.62,0.00,0.00,-0.01
H19,-3.18,0.63,0.33,0.00,-0.01,-0.01
H20,-3.69,-1.67,2.18,1.34,-3.56,5.52
H21,-4.92,-1.01,1.15,0.02,0.06,-0.06
H22,-1.25,-0.30,-1.02,0.00,0.00,0.00
H23,0.82,0.01,-2.30,0.00,0.01,0.02

# CC(=O)CC(=O)/C=C\[C@@H](O)c1ccc(Cl)cc1

atom,x (Å),y (Å),z (Å),Fx (eV/Å),Fy (eV/Å),Fz (eV/Å)
C1,1.48,3.82,-3.19,-0.01,-0.01,0.01
C2,1.03,3.88,-1.76,0.00,-0.01,-0.05
O3,1.69,4.35,-0.86,0.02,0.02,0.04
C4,-0.33,3.25,-1.47,-0.02,-0.01,-0.01
C5,-0.11,1.77,-1.20,0.00,0.02,0.00
O6,-0.31,0.95,-2.08,0.00,-0.01,-0.01
C7,0.41,1.43,0.14,0.00,0.02,0.02
C8,0.34,0.20,0.68,0.00,-0.01,-0.02
C9,-0.28,-1.01,0.02,0.02,0.01,-0.04
O10,0.54,-1.49,-1.02,-0.02,0.09,-0.03
C11,-0.50,-2.11,1.03,0.24,-0.06,-0.28
C12,0.19,-3.32,0.95,2.69,-0.68,-3.15
C13,-0.02,-4.32,1.90,0.25,-0.16,-0.22
C14,-0.91,-4.09,2.93,-0.05,0.06,0.02
Cl15,-1.17,-5.33,4.12,0.01,0.02,-0.03
C16,-1.61,-2.89,3.03,-0.05,0.00,0.05
C17,-1.39,-1.91,2.08,0.03,-0.08,0.00
H18,2.52,4.12,-3.26,0.00,0.00,0.00
H19,0.86,4.50,-3.78,0.00,0.00,0.00
H20,1.34,2.82,-3.58,0.00,0.01,0.00
H21,-1.00,3.34,-2.32,0.01,0.00,0.01
H22,-0.75,3.74,-0.59,0.00,0.00,0.01
H23,0.86,2.24,0.70,-0.01,-0.02,-0.01
H24,0.76,0.06,1.67,0.01,0.00,0.02
H25,-1.25,-0.72,-0.38,0.00,0.00,0.00
H26,0.47,-0.82,-1.72,-0.01,0.02,-0.01
H27,1.08,-3.53,-0.11,-3.13,0.76,3.70
H28,0.51,-5.26,1.84,-0.03,0.02,0.02
H29,-2.30,-2.74,3.84,0.01,0.00,-0.02
H30,-1.94,-0.98,2.15,0.01,0.01,-0.01